**Torsional profiles of CC[C@@H]1CO1 (calculated, gas phase, the rest relaxed at each angle, atoms numbered as in the SMILES, hydrogens last, machine-learned potential, ±0.1 kcal/mol)**

C1-C2-C3-C4 angle (degrees): torsional energy (kcal/mol)
0: 1.2
30: 0.6
60: 2.0
90: 3.2
120: 0.9
150: 0.0
180: 1.7
210: 2.8
240: 1.1
270: 0.2
300: 1.9
330: 3.3